**Conformers, calculated (isolated molecules, atoms numbered as in the SMILES, hydrogens last, from a machine-learned potential, ±0.1 kcal/mol)**

FC(F)(F)c1ccc(C2CCC2)s1:

conformer	shape	relative energy (kcal/mol)
1	F1-C2-C5-C6 0°; C7-C8-C9-C10 -128°	0.00
2	F1-C2-C5-C6 120°; C7-C8-C9-C10 52°	0.57
3	F1-C2-C5-C6 0°; C7-C8-C9-C10 -12°	1.41
4	F1-C2-C5-C6 119°; C7-C8-C9-C10 -147°	1.68

FC(F)c1ccc(-c2ccccc2)s1:

conformer	shape	relative energy (kcal/mol)
1	F1-C2-C4-C5 115°; C6-C7-C8-C9 150°	0.00
2	F1-C2-C4-C5 -11°; C6-C7-C8-C9 -28°	0.56

FC(F)c1ccc(C2CCC2)s1:

conformer	shape	relative energy (kcal/mol)
1	F1-C2-C4-C5 -121°; C6-C7-C8-C9 127°	0.00
2	F1-C2-C4-C5 124°; C6-C7-C8-C9 114°	0.38
3	F1-C2-C4-C5 126°; C6-C7-C8-C9 6°	1.02
4	F1-C2-C4-C5 -3°; C6-C7-C8-C9 -57°	1.27
5	F1-C2-C4-C5 122°; C6-C7-C8-C9 1°	2.04

FC(F)c1ccc(Oc2ccccc2)s1:

conformer	shape	relative energy (kcal/mol)
1	F1-C2-C4-C5 -117°; C6-C7-O8-C9 108°; C7-O8-C9-C10 -11°	0.00
2	F1-C2-C4-C5 -122°; C6-C7-O8-C9 -4°; C7-O8-C9-C10 99°	0.51
3	F1-C2-C4-C5 -122°; C6-C7-O8-C9 17°; C7-O8-C9-C10 -123°	0.53
4	F1-C2-C4-C5 124°; C6-C7-O8-C9 -107°; C7-O8-C9-C10 12°	0.62
5	F1-C2-C4-C5 131°; C6-C7-O8-C9 -21°; C7-O8-C9-C10 -58°	1.26

FCc1ccc(C(F)F)s1:

conformer	shape	relative energy (kcal/mol)
1	F1-C2-C3-C4 -108°; C5-C6-C7-F8 -136°	0.00
2	F1-C2-C3-C4 -16°; C5-C6-C7-F8 -112°	1.40

Fc1ccc(-c2ccc(-c3cccs3)s2)cc1:

conformer	shape	relative energy (kcal/mol)
1	C4-C5-C6-C7 153°; C8-C9-C10-C11 167°	0.00
2	C4-C5-C6-C7 -27°; C8-C9-C10-C11 27°	0.41